Computed positions (Å), relaxed molecules. Atoms in the order of the SMILES, hydrogens last

F1: at (-0.529, 1.275, -2.165)
C2: at (0.228, 0.737, -1.183)
F3: at (1.153, -0.061, -1.785)
C4: at (-0.627, -0.134, -0.287)
Br5: at (-1.901, 1.007, 0.634)
C6: at (0.179, -0.960, 0.699)
S7: at (1.296, -0.025, 1.774)
H8: at (0.747, 1.532, -0.654)
H9: at (-1.225, -0.787, -0.919)
H10: at (0.828, -1.626, 0.131)
H11: at (-0.490, -1.571, 1.300)
H12: at (0.339, 0.613, 2.457)

Bonds of each atom but hydrogen, with their lengths:
F1: C2 1.352
C2: F1 1.352, F3 1.362, C4 1.514, H8 1.087
F3: C2 1.362
C4: C2 1.514, Br5 1.942, C6 1.518, H9 1.088
Br5: C4 1.942
C6: C4 1.518, S7 1.810, H10 1.090, H11 1.087
S7: C6 1.810, H12 1.338

SMILES: FC(F)[C@H](Br)CS

C1: at (-1.360, 3.000, -2.131)
C2: at (-0.384, 3.554, -1.346)
S3: at (0.332, 2.411, -0.299)
C4: at (-0.671, 1.153, -0.904)
C5: at (-0.532, -0.198, -0.375)
C6: at (-1.283, -1.274, -0.855)
C7: at (-1.042, -2.508, -0.286)
N8: at (-0.150, -2.693, 0.695)
C9: at (0.505, -1.602, 1.088)
C10: at (1.495, -1.794, 2.179)
C11: at (2.655, -0.908, 2.295)
O12: at (1.545, -0.772, 3.173)
N13: at (0.368, -0.370, 0.597)
C14: at (-1.524, 1.617, -1.877)
H15: at (-1.935, 3.556, -2.855)
H16: at (-0.055, 4.578, -1.332)
H17: at (-2.012, -1.155, -1.642)
H18: at (-1.578, -3.387, -0.617)
H19: at (1.551, -2.807, 2.555)
H20: at (2.759, -0.108, 1.574)
H21: at (3.560, -1.288, 2.752)
H22: at (-2.242, 0.994, -2.388)

Bonds of each atom but hydrogen, with their lengths:
C1: C2 1.370, C14 1.416, H15 1.079
C2: C1 1.370, S3 1.707, H16 1.076
S3: C2 1.707, C4 1.719
C4: S3 1.719, C5 1.458, C14 1.375
C5: C4 1.458, C6 1.397, N13 1.336
C6: C5 1.397, C7 1.380, H17 1.079
C7: C6 1.380, N8 1.339, H18 1.081
N8: C7 1.339, C9 1.332
C9: N8 1.332, C10 1.486, N13 1.333
C10: C9 1.486, C11 1.464, O12 1.427, H19 1.082
C11: C10 1.464, O12 1.422, H20 1.082, H21 1.083
O12: C10 1.427, C11 1.422
N13: C5 1.336, C9 1.333
C14: C1 1.416, C4 1.375, H22 1.079

Aromatic bonds: C1:C2, C1:C14, C2:S3, S3:C4, C4:C14, C5:C6, C5:N13, C6:C7, C7:N8, N8:C9, C9:N13

SMILES: c1csc(-c2ccnc([C@H]3CO3)n2)c1